Calculated positions (Å), relaxed molecules. Atoms in the order of the SMILES, hydrogens last

27
C7H16O4
C -2.394 1.857 1.484
O -2.961 1.098 0.433
C -3.233 -0.242 0.781
C -2.088 -1.173 0.470
O -1.022 -0.914 1.370
C 0.158 -1.583 1.021
O 0.701 -1.144 -0.184
C 1.065 0.226 -0.155
C 1.959 0.509 -1.329
O 3.221 -0.069 -1.096
C 4.069 0.073 -2.210
H -1.418 1.473 1.778
H -2.297 2.875 1.118
H -3.052 1.855 2.359
H -3.495 -0.316 1.842
H -4.097 -0.552 0.192
H -1.760 -1.015 -0.560
H -2.418 -2.213 0.578
H -0.022 -2.652 0.891
H 0.848 -1.401 1.848
H 0.172 0.856 -0.208
H 1.598 0.453 0.774
H 2.055 1.594 -1.460
H 1.508 0.094 -2.239
H 4.228 1.128 -2.456
H 5.020 -0.381 -1.953
H 3.653 -0.431 -3.088

Bonds of each atom but hydrogen, with their lengths:
C1: O2 1.415, H12 1.089, H13 1.086, H14 1.095
O2: C1 1.415, C3 1.411
C3: O2 1.411, C4 1.508, H15 1.095, H16 1.091
C4: C3 1.508, O5 1.419, H17 1.092, H18 1.096
O5: C4 1.419, C6 1.401
C6: O5 1.401, O7 1.393, H19 1.092, H20 1.092
O7: C6 1.393, C8 1.418
C8: O7 1.418, C9 1.503, H21 1.094, H22 1.095
C9: C8 1.503, O10 1.407, H23 1.097, H24 1.097
O10: C9 1.407, C11 1.407
C11: O10 1.407, H25 1.095, H26 1.085, H27 1.095

SMILES: COCCOCOCCOC

12
C4H6N2
N 1.593 2.529 0.644
N 0.679 1.855 0.741
C -0.336 1.049 0.834
C -0.597 0.089 -0.260
C -0.417 -1.385 0.005
C 0.562 -0.654 -0.863
H -0.966 1.194 1.694
H -1.398 0.346 -0.942
H -1.108 -2.066 -0.468
H -0.093 -1.665 0.996
H 1.543 -0.456 -0.458
H 0.537 -0.839 -1.925

Bonds of each atom but hydrogen, with their lengths:
N1: N2 1.140
N2: N1 1.140, C3 1.299
C3: N2 1.299, C4 1.479, H7 1.076
C4: C3 1.479, C5 1.508, C6 1.503, H8 1.083
C5: C4 1.508, C6 1.499, H9 1.079, H10 1.080
C6: C4 1.503, C5 1.499, H11 1.080, H12 1.078

Double bonds: N1=N2, N2=C3

SMILES: [N-]=[N+]=CC1CC1

25
C9H14O2
C -2.254 -0.926 -1.342
C -1.460 -1.326 -0.346
C -1.971 -2.174 0.781
C 0.005 -0.952 -0.250
C 0.628 -0.318 -1.497
C 0.426 1.195 -1.320
C 0.673 1.423 0.155
O 2.077 1.460 0.357
C 2.444 1.836 1.673
C 0.150 0.142 0.819
O -0.066 0.018 2.000
H -3.295 -1.215 -1.359
H -1.898 -0.317 -2.161
H -3.036 -2.368 0.675
H -1.790 -1.688 1.740
H -1.442 -3.128 0.804
H 0.554 -1.831 0.093
H 1.696 -0.532 -1.513
H 0.196 -0.702 -2.419
H 1.102 1.791 -1.928
H -0.600 1.477 -1.558
H 0.200 2.316 0.575
H 2.026 2.814 1.922
H 2.105 1.111 2.412
H 3.530 1.892 1.685

Bonds of each atom but hydrogen, with their lengths:
C1: C2 1.335, H12 1.081, H13 1.081
C2: C1 1.335, C3 1.500, C4 1.515
C3: C2 1.500, H14 1.088, H15 1.090, H16 1.091
C4: C2 1.515, C5 1.531, C10 1.536, H17 1.092
C5: C4 1.531, C6 1.537, H18 1.089, H19 1.088
C6: C5 1.537, C7 1.513, H20 1.087, H21 1.090
C7: C6 1.513, O8 1.419, C10 1.535, H22 1.094
O8: C7 1.419, C9 1.417
C9: O8 1.417, H23 1.092, H24 1.089, H25 1.088
C10: C4 1.536, C7 1.535, O11 1.207
O11: C10 1.207

Double bonds: C1=C2, C10=O11

SMILES: C=C(C)[C@H]1CC[C@H](OC)C1=O

18
C6H8N2O2
N -1.723 3.378 2.867
C -0.921 2.828 2.244
C 0.075 2.108 1.449
C -0.533 0.929 0.740
N -0.360 0.780 -0.504
C -0.934 -0.414 -1.103
C 0.177 -1.286 -1.658
C 1.006 -1.911 -0.571
O 0.720 -1.948 0.597
O 2.131 -2.464 -1.061
H 0.520 2.779 0.717
H 0.860 1.761 2.124
H -1.096 0.219 1.349
H -1.574 -0.098 -1.925
H -1.536 -0.985 -0.389
H 0.832 -0.711 -2.311
H -0.236 -2.100 -2.257
H 2.591 -2.861 -0.310

Bonds of each atom but hydrogen, with their lengths:
N1: C2 1.155
C2: N1 1.155, C3 1.464
C3: C2 1.464, C4 1.504, H11 1.088, H12 1.092
C4: C3 1.504, N5 1.265, H13 1.092
N5: C4 1.265, C6 1.454
C6: N5 1.454, C7 1.517, H14 1.089, H15 1.095
C7: C6 1.517, C8 1.503, H16 1.089, H17 1.092
C8: C7 1.503, O9 1.203, O10 1.346
O9: C8 1.203
O10: C8 1.346, H18 0.966

Double bonds: C4=N5, C8=O9
Triple bond: N1#C2

SMILES: N#CC/C=N/CCC(=O)O

17
C6H6F2N2O
N -0.276 0.205 4.079
C -0.208 0.526 2.970
C -0.118 0.889 1.558
C 0.003 -0.363 0.689
C 0.130 -0.012 -0.788
O 1.289 0.771 -0.940
C -1.070 0.723 -1.253
N -1.994 1.327 -1.593
C 0.289 -1.286 -1.617
F -0.824 -2.041 -1.541
F 0.475 -0.943 -2.915
H -1.008 1.459 1.289
H 0.747 1.533 1.413
H 0.895 -0.922 0.971
H -0.863 -1.008 0.830
H 1.383 1.010 -1.868
H 1.148 -1.867 -1.285

Bonds of each atom but hydrogen, with their lengths:
N1: C2 1.157
C2: N1 1.157, C3 1.461
C3: C2 1.461, C4 1.529, H12 1.091, H13 1.088
C4: C3 1.529, C5 1.523, H14 1.090, H15 1.089
C5: C4 1.523, O6 1.407, C7 1.482, C9 1.528
O6: C5 1.407, H16 0.963
C7: C5 1.482, N8 1.155
N8: C7 1.155
C9: C5 1.528, F10 1.347, F11 1.355, H17 1.089
F10: C9 1.347
F11: C9 1.355

Triple bonds: N1#C2, C7#N8

SMILES: N#CCC[C@](O)(C#N)C(F)F

23
C9H10ClNO2
O -1.524 -2.967 1.972
N -1.533 -2.781 0.782
C -0.170 -2.674 0.167
C 0.950 -2.842 1.169
Cl 2.518 -2.895 0.319
C -0.151 -1.355 -0.580
O -0.173 -0.337 0.399
C -0.146 0.956 -0.039
C -0.127 1.324 -1.380
C -0.102 2.678 -1.713
C -0.100 3.653 -0.728
C -0.120 3.270 0.612
C -0.141 1.929 0.959
H -0.151 -3.474 -0.578
H 0.848 -3.772 1.717
H 0.982 -2.012 1.865
H -1.031 -1.292 -1.224
H 0.752 -1.288 -1.190
H -0.132 0.583 -2.165
H -0.086 2.961 -2.756
H -0.082 4.700 -0.996
H -0.121 4.020 1.391
H -0.157 1.614 1.992

Bonds of each atom but hydrogen, with their lengths:
O1: N2 1.204
N2: O1 1.204, C3 1.499
C3: N2 1.499, C4 1.512, C6 1.516, H14 1.093
C4: C3 1.512, Cl5 1.784, H15 1.084, H16 1.084
Cl5: C4 1.784
C6: C3 1.516, O7 1.413, H17 1.092, H18 1.092
O7: C6 1.413, C8 1.365
C8: O7 1.365, C9 1.391, C13 1.394
C9: C8 1.391, C10 1.395, H19 1.080
C10: C9 1.395, C11 1.386, H20 1.081
C11: C10 1.386, C12 1.394, H21 1.081
C12: C11 1.394, C13 1.385, H22 1.081
C13: C8 1.394, C12 1.385, H23 1.080

Double bond: O1=N2
Aromatic bonds: C8:C9, C8:C13, C9:C10, C10:C11, C11:C12, C12:C13

SMILES: O=N[C@H](CCl)COc1ccccc1

28
C13H13NO
C 4.987 -1.953 -1.982
C 3.981 -1.892 -1.323
C 2.747 -1.784 -0.549
C 1.923 -0.575 -0.991
C 0.627 -0.417 -0.203
O 0.983 -0.302 1.159
C -0.217 -1.624 -0.402
N -0.878 -2.557 -0.575
C -0.151 0.822 -0.686
C -1.376 1.094 0.141
C -2.598 0.498 -0.174
C -3.714 0.707 0.627
C -3.622 1.516 1.756
C -2.412 2.119 2.076
C -1.296 1.910 1.272
H 5.878 -2.018 -2.557
H 2.984 -1.693 0.510
H 2.162 -2.697 -0.670
H 1.682 -0.656 -2.050
H 2.502 0.338 -0.846
H 0.187 -0.094 1.661
H 0.541 1.663 -0.624
H -0.417 0.676 -1.734
H -2.673 -0.138 -1.045
H -4.653 0.238 0.372
H -4.490 1.677 2.379
H -2.335 2.754 2.947
H -0.357 2.391 1.515

Bonds of each atom but hydrogen, with their lengths:
C1: C2 1.204, H16 1.062
C2: C1 1.204, C3 1.461
C3: C2 1.461, C4 1.528, H17 1.089, H18 1.091
C4: C3 1.528, C5 1.525, H19 1.089, H20 1.091
C5: C4 1.525, O6 1.412, C7 1.486, C9 1.541
O6: C5 1.412, H21 0.964
C7: C5 1.486, N8 1.156
N8: C7 1.156
C9: C5 1.541, C10 1.503, H22 1.091, H23 1.091
C10: C9 1.503, C11 1.396, C15 1.397
C11: C10 1.396, C12 1.390, H24 1.081
C12: C11 1.390, C13 1.392, H25 1.080
C13: C12 1.392, C14 1.389, H26 1.080
C14: C13 1.389, C15 1.391, H27 1.081
C15: C10 1.397, C14 1.391, H28 1.083

Triple bonds: C1#C2, C7#N8
Aromatic bonds: C10:C11, C10:C15, C11:C12, C12:C13, C13:C14, C14:C15

SMILES: C#CCC[C@](O)(C#N)Cc1ccccc1

20
C7H9NO3
C -1.106 -2.463 2.874
C -0.268 -1.406 2.203
O 0.692 -0.884 2.745
N -0.645 -1.062 0.945
C 0.079 -0.063 0.219
C -0.556 0.133 -1.136
O -1.532 -0.506 -1.475
C 0.031 1.129 -2.060
C 1.102 1.887 -1.795
C 1.591 2.849 -2.801
O 2.547 3.566 -2.625
H -1.922 -2.819 2.251
H -0.462 -3.298 3.139
H -1.510 -2.049 3.796
H -1.436 -1.481 0.488
H 1.127 -0.347 0.094
H 0.086 0.888 0.758
H -0.482 1.215 -3.012
H 1.648 1.838 -0.861
H 1.017 2.876 -3.743

Bonds of each atom but hydrogen, with their lengths:
C1: C2 1.507, H12 1.087, H13 1.087, H14 1.088
C2: C1 1.507, O3 1.220, N4 1.358
O3: C2 1.220
N4: C2 1.358, C5 1.432, H15 1.005
C5: N4 1.432, C6 1.509, H16 1.093, H17 1.093
C6: C5 1.509, O7 1.215, C8 1.480
O7: C6 1.215
C8: C6 1.480, C9 1.339, H18 1.085
C9: C8 1.339, C10 1.475, H19 1.083
C10: C9 1.475, O11 1.208, H20 1.103
O11: C10 1.208

Double bonds: C2=O3, C6=O7, C8=C9, C10=O11

SMILES: CC(=O)NCC(=O)/C=C/C=O